Enthalpies of isomers, computed (isolated molecules, 298.15 K, machine-learned potential, ±0.013 eV):

**C11H13FN6O4S**

| isomer | ΔH relative to the lowest isomer listed (eV) |
| --- | --- |
| C[C@@H]1C[C@H](F)[C@H](NC(=O)c2[nH]ncc2S(=O)(=O)c2nnno2)C1 | 0.000 |
| C[C@H]1C[C@@H](F)[C@H](NC(=O)c2[nH]ncc2S(=O)(=O)c2nnno2)C1 | 0.036 |
| C[C@@H]1C[C@@H](F)[C@H](NC(=O)c2[nH]ncc2S(=O)(=O)c2nnno2)C1 | 0.060 |
| C[C@@H]1C[C@@H](F)[C@@H](NC(=O)c2[nH]ncc2S(=O)(=O)c2nnno2)C1 | 0.014 |

**C17H24F2N2O2S**

| isomer | ΔH relative to the lowest isomer listed (eV) |
| --- | --- |
| O=S(=O)(Nc1ccc(F)c(F)n1)[C@@H]1CCCC[C@@H]2CCCC[C@@H]2C1 | 0.201 |
| O=S(=O)(Nc1ccc(F)c(F)n1)[C@@H]1CCCC[C@H]2CCCC[C@@H]2C1 | 0.000 |
| O=S(=O)(Nc1ccc(F)c(F)n1)[C@@H]1CCCC[C@H]2CCCC[C@H]2C1 | 0.068 |
| O=S(=O)(Nc1ccc(F)c(F)n1)[C@@H]1CCCC[C@@H]2CCCC[C@H]2C1 | 0.115 |

**C15H25F3N2O**

| isomer | ΔH relative to the lowest isomer listed (eV) |
| --- | --- |
| FC(F)(F)[C@@H]1CNC[C@@H]1NC[C@H]1CC[C@H]2COCC[C@@H]2C1 | 0.078 |
| FC(F)(F)[C@@H]1CNC[C@@H]1NC[C@H]1CC[C@H]2COCC[C@H]2C1 | 0.167 |
| FC(F)(F)[C@@H]1CNC[C@@H]1NC[C@@H]1CC[C@@H]2COCC[C@H]2C1 | 0.000 |
| FC(F)(F)[C@@H]1CNC[C@@H]1NC[C@@H]1CC[C@@H]2COCC[C@@H]2C1 | 0.185 |

**C12H20ClFS**

| isomer | ΔH relative to the lowest isomer listed (eV) |
| --- | --- |
| CC(C)[C@@]12CCCC[C@]1(F)C[C@@H](Cl)[C@@H]2S | 0.000 |
| CC(C)[C@@]12CCCC[C@@]1(F)C[C@H](Cl)[C@H]2S | 0.303 |
| CC(C)[C@@]12CCCC[C@@]1(F)C[C@@H](Cl)[C@@H]2S | 0.252 |
| CC(C)[C@@]12CCCC[C@@]1(F)C[C@H](Cl)[C@@H]2S | 0.451 |

**C9H13NO3**

| isomer | ΔH relative to the lowest isomer listed (eV) |
| --- | --- |
| CC(=O)[C@@H]1C[C@H](C(N)=O)CCC1=O | 0.043 |
| CC(=O)[C@@H]1C[C@@H](C(N)=O)CCC1=O | 0.000 |

**C16H23BN2O2**

| isomer | ΔH relative to the lowest isomer listed (eV) |
| --- | --- |
| OB(O)c1cccc(/C=N/[C@@H]2CCN[C@@H]3CCCC[C@@H]23)c1 | 0.110 |
| OB(O)c1cccc(/C=N/[C@@H]2CCN[C@H]3CCCC[C@@H]32)c1 | 0.176 |
| OB(O)c1cccc(/C=N\[C@@H]2CCN[C@@H]3CCCC[C@@H]23)c1 | 0.363 |
| OB(O)c1cccc(/C=N/[C@@H]2CCN[C@@H]3CCCC[C@H]23)c1 | 0.000 |

**C8H15F**

| isomer | ΔH relative to the lowest isomer listed (eV) |
| --- | --- |
| CC[C@@H]1CCC[C@H](F)C1 | 0.000 |
| CC[C@@H]1CCC[C@@H](F)C1 | 0.007 |

**C14H17NO2**

| isomer | ΔH relative to the lowest isomer listed (eV) |
| --- | --- |
| C=C[C@H](C[C@H](C=C)C(=O)OC)c1ccncc1 | 0.000 |
| C=C[C@@H](C[C@H](C=C)c1ccncc1)C(=O)OC | 0.003 |